# Conformers, computed (isolated molecules, atoms numbered as in the SMILES, hydrogens last, machine-learned potential, ±0.004 eV)

## Cc1ccc(/C=N\C(=O)CS(C)(=O)=O)cc1

conformer: shape, relative energy (eV)
- 1: C4-C5-C6-N7 0°; C6-N7-C8-O9 90°; N7-C8-C10-S11 156°; C8-C10-S11-C12 66°, 0.000
- 2: C4-C5-C6-N7 175°; C6-N7-C8-O9 -84°; N7-C8-C10-S11 -156°; C8-C10-S11-C12 -64°, 0.003
- 3: C4-C5-C6-N7 42°; C6-N7-C8-O9 -80°; N7-C8-C10-S11 -83°; C8-C10-S11-C12 -59°, 0.052
- 4: C4-C5-C6-N7 -22°; C6-N7-C8-O9 107°; N7-C8-C10-S11 -48°; C8-C10-S11-C12 -45°, 0.083
- 5: C4-C5-C6-N7 19°; C6-N7-C8-O9 -97°; N7-C8-C10-S11 104°; C8-C10-S11-C12 64°, 0.095

## Cc1ccc(CC(=O)/N=C/C(=O)O)cc1

- 1: C4-C5-C6-C7 -71°; C5-C6-C7-O8 110°; C6-C7-N9-C10 94°; N9-C10-C11-O12 179°; C10-C11-O13-H24 -1°; hydrogen bond O13-H···N9 2.08 Å, 0.000
- 2: C4-C5-C6-C7 -72°; C5-C6-C7-O8 111°; C6-C7-N9-C10 96°; N9-C10-C11-O12 179°; C10-C11-O13-H24 -1°; hydrogen bond O13-H···N9 2.08 Å, 0.001

## Cc1ccc(CC(=O)/N=C\C(=O)O)cc1

- 1: C4-C5-C6-C7 92°; C5-C6-C7-O8 -167°; C6-C7-N9-C10 -100°; N9-C10-C11-O12 10°; C10-C11-O13-H24 180°, 0.000
- 2: C4-C5-C6-C7 95°; C5-C6-C7-O8 -168°; C6-C7-N9-C10 -100°; N9-C10-C11-O12 10°; C10-C11-O13-H24 180°, 0.001
- 3: C4-C5-C6-C7 -85°; C5-C6-C7-O8 -170°; C6-C7-N9-C10 -100°; N9-C10-C11-O12 10°; C10-C11-O13-H24 180°, 0.002
- 4: C4-C5-C6-C7 103°; C5-C6-C7-O8 112°; C6-C7-N9-C10 108°; N9-C10-C11-O12 -143°; C10-C11-O13-H24 -3°; hydrogen bond O13-H···O8 1.89 Å, 0.033
- 5: C4-C5-C6-C7 106°; C5-C6-C7-O8 117°; C6-C7-N9-C10 110°; N9-C10-C11-O12 -144°; C10-C11-O13-H24 -1°; hydrogen bond O13-H···O8 1.89 Å, 0.035

## Cc1ccc(CC(=O)/N=C\C(C)(C)C)cc1

- 1: C4-C5-C6-C7 81°; C5-C6-C7-O8 144°; C6-C7-N9-C10 107°; N9-C10-C11-C12 7°, 0.000
- 2: C4-C5-C6-C7 82°; C5-C6-C7-O8 142°; C6-C7-N9-C10 108°; N9-C10-C11-C12 7°, 0.000
- 3: C4-C5-C6-C7 79°; C5-C6-C7-O8 122°; C6-C7-N9-C10 120°; N9-C10-C11-C12 -149°, 0.035

## Cc1ccc(CC(=O)/N=C/C(C)C)cc1

- 1: C4-C5-C6-C7 -76°; C5-C6-C7-O8 119°; C6-C7-N9-C10 111°; N9-C10-C11-C12 122°, 0.000
- 2: C4-C5-C6-C7 -76°; C5-C6-C7-O8 121°; C6-C7-N9-C10 113°; N9-C10-C11-C12 114°, 0.011
- 3: C4-C5-C6-C7 98°; C5-C6-C7-O8 122°; C6-C7-N9-C10 116°; N9-C10-C11-C12 117°, 0.012
- 4: C4-C5-C6-C7 103°; C5-C6-C7-O8 122°; C6-C7-N9-C10 119°; N9-C10-C11-C12 5°, 0.022

## Cc1ccc(CC(=O)/N=C\C(C)C)cc1

- 1: C4-C5-C6-C7 101°; C5-C6-C7-O8 114°; C6-C7-N9-C10 110°; N9-C10-C11-C12 -125°, 0.000
- 2: C4-C5-C6-C7 -79°; C5-C6-C7-O8 117°; C6-C7-N9-C10 110°; N9-C10-C11-C12 111°, 0.000
- 3: C4-C5-C6-C7 -78°; C5-C6-C7-O8 115°; C6-C7-N9-C10 110°; N9-C10-C11-C12 -127°, 0.001